Isomers (computed, isolated molecules, 298.15 K):

**C9H9F3N2O2S (±1.1 kJ/mol)**

isomer: enthalpy above the lowest of these (kJ/mol)
CC(C)/C(=C/C(F)(F)F)c1snnc1C(=O)O: 0
CC(C)/C(=C\C(F)(F)F)c1snnc1C(=O)O: 3

**C13H13ClN2O5 (±1.3 kJ/mol)**

C[C@H](C[C@](O)(Oc1ccccc1)C(=O)O)c1nonc1Cl: 0
C[C@H](C[C@@](O)(Oc1ccccc1)C(=O)O)c1nonc1Cl: 1

**C8H11NO2 (±2 kJ/mol)**

CCc1ccc(NC(C)=O)o1: 0
N#C[C@H](CCC(=O)O)C1CC1: 34
C=CC/C=C/C(=O)CC(N)=O: 52
C#C[C@H](O)/C=C\C(=O)N(C)C: 238
C#CCC/C(=N\CC=O)OC: 258
C#CC(CCC#N)(OC)OC: 275

**C2H2ClFO (±1 kJ/mol)**

O=C(Cl)CF: 0
F[C@H]1O[C@@H]1Cl: 107

**C5H8O3 (±0.8 kJ/mol)**

CC(=O)[C@H](O)[C@H]1CO1: 0
CC(=O)[C@H](O)[C@@H]1CO1: 3

**C4H6NO4P (±0.8 kJ/mol)**

N#CC/C=C\OP(=O)(O)O: 0
N#CC/C=C/OP(=O)(O)O: 17

**C7H14ClNO2Si (±0.9 kJ/mol)**

C[Si](C)(C)/C=N\OC(=O)CCCl: 0
C[Si](C)(C)/C=N/OC(=O)CCCl: 1

**C13H16N4O2 (±3 kJ/mol)**

O=C(O)[C@]1(NCn2cc3cccnc3c2)CCCN1: 0
O=C(CCNc1ncn[nH]1)c1ccc(CCO)cc1: 19
CC(=O)C[C@](C)(Oc1ccccc1N)c1nnc[nH]1: 29
NN[C@]1(CC(=O)c2ccc3ocnc3c2)CCCN1: 94